Calculated bonds broken and formed (isolated molecules, 298.15 K, bond dissociation enthalpies in kJ/mol, ±3 kJ/mol)

CP(C)c1oc(CN)cc1C(F)(F)F + hydrogen sulfide (S) → NS + Cc1cc(C(F)(F)F)c(P(C)C)o1
Broken: N-C in CP(C)c1oc(CN)cc1C(F)(F)F 294, S-H in hydrogen sulfide (S) 380
Formed: N-S in NS 279, C-H in Cc1cc(C(F)(F)F)c(P(C)C)o1 365
ΔH = 674 - 644 = 30 kJ/mol

[N-]=[N+]=NC(=O)c1cccc(CO)c1 + chlorine (ClCl) → hydrogen chloride (Cl) + [N-]=[N+]=NC(=O)c1cccc(C(O)Cl)c1
Broken: H-C in [N-]=[N+]=NC(=O)c1cccc(CO)c1 347, Cl-Cl in chlorine (ClCl) 242
Formed: H-Cl in hydrogen chloride (Cl) 431, C-Cl in [N-]=[N+]=NC(=O)c1cccc(C(O)Cl)c1 295
ΔH = 589 - 726 = -137 kJ/mol